Bond lengths and angles (calculated, isolated molecules, atoms numbered as in the SMILES, hydrogens last):

O[C@@H](c1cccc2cnnnc12)[C@H]1COc2nn[nH]c21:

bond: length (Å)
- O1-C2: 1.406
- C2-C3: 1.515
- C3:C4: 1.375
- C4:C5: 1.414
- C5:C6: 1.370
- C6:C7: 1.410
- C7:C8: 1.409
- C8:N9: 1.311
- N9:N10: 1.360
- N10:N11: 1.288
- N11:C12: 1.369
- C2-C13: 1.549
- C13-C14: 1.562
- C14-O15: 1.453
- O15-C16: 1.354
- C16:N17: 1.339
- N17:N18: 1.323
- N18:N19: 1.348
- N19:C20: 1.348
- C12:C3: 1.422
- C20-C13: 1.493
- C12:C7: 1.401
- C20:C16: 1.360

angle: value (degrees)
- O1-C2-C3: 114.3
- O1-C2-C13: 110.8
- C3-C2-C13: 111.4
- C2-C3-C4: 120.4
- C2-C3-C12: 122.6
- C4-C3-C12: 116.9
- C3-C4-C5: 122.4
- C4-C5-C6: 120.7
- C5-C6-C7: 118.5
- C6-C7-C8: 124.8
- C6-C7-C12: 120.6
- C8-C7-C12: 114.6
- C7-C8-N9: 123.4
- C8-N9-N10: 119.0

C=CCCBNC(C)=O:

bond: length (Å)
- C1=C2: 1.333
- C2-C3: 1.497
- C3-C4: 1.538
- C4-B5: 1.570
- B5-N6: 1.410
- N6-C7: 1.398
- C7-C8: 1.503
- C7=O9: 1.210

angle: value (degrees)
- C1-C2-C3: 124.8
- C2-C3-C4: 111.1
- C3-C4-B5: 112.0
- C4-B5-N6: 121.0
- B5-N6-C7: 129.8
- N6-C7-C8: 117.4
- N6-C7-O9: 119.8
- C8-C7-O9: 122.8

CCOC[C@@H](CC(=O)OC)[C@@H]1CC[C@@H](Br)[C@@H]1C=O:

bond: length (Å)
- C1-C2: 1.517
- C2-O3: 1.419
- O3-C4: 1.414
- C4-C5: 1.523
- C5-C6: 1.541
- C6-C7: 1.507
- C7=O8: 1.205
- C7-O9: 1.345
- O9-C10: 1.434
- C5-C11: 1.529
- C11-C12: 1.535
- C12-C13: 1.542
- C13-C14: 1.534
- C14-Br15: 1.964
- C14-C16: 1.524
- C16-C17: 1.512
- C17=O18: 1.211
- C16-C11: 1.548

angle: value (degrees)
- C1-C2-O3: 113.2
- C2-O3-C4: 113.0
- O3-C4-C5: 108.7
- C4-C5-C6: 111.0
- C4-C5-C11: 112.6
- C6-C5-C11: 110.6
- C5-C6-C7: 113.4
- C6-C7-O8: 125.2
- C6-C7-O9: 111.7
- O8-C7-O9: 123.1
- C7-O9-C10: 114.4
- C5-C11-C12: 114.9
- C5-C11-C16: 117.5
- C12-C11-C16: 102.3

CCOC[C@@H](CC(=O)OC)[C@@H]1CC[C@H](Br)[C@H]1C=O:

bond: length (Å)
- C1-C2: 1.509
- C2-O3: 1.415
- O3-C4: 1.410
- C4-C5: 1.519
- C5-C6: 1.537
- C6-C7: 1.502
- C7=O8: 1.206
- C7-O9: 1.345
- O9-C10: 1.432
- C5-C11: 1.530
- C11-C12: 1.536
- C12-C13: 1.525
- C13-C14: 1.520
- C14-Br15: 1.962
- C14-C16: 1.528
- C16-C17: 1.509
- C17=O18: 1.207
- C16-C11: 1.560

angle: value (degrees)
- C1-C2-O3: 108.4
- C2-O3-C4: 112.0
- O3-C4-C5: 108.7
- C4-C5-C6: 109.6
- C4-C5-C11: 111.2
- C6-C5-C11: 112.9
- C5-C6-C7: 110.5
- C6-C7-O8: 125.6
- C6-C7-O9: 111.1
- O8-C7-O9: 123.3
- C7-O9-C10: 114.5
- C5-C11-C12: 116.4
- C5-C11-C16: 113.6
- C12-C11-C16: 104.7